Effects of one substituent (calculated, isolated molecules, 298.15 K, ±2 kJ/mol):

Bond dissociation enthalpy

{"substituent": "benzyl", "molecule": "N#CCC#CCCc1ccccc1", "product": "[C]#CCC#N + [CH2]Cc1ccccc1", "bond_dissociation_enthalpy_kj_per_mol": 534}
{"substituent": "H", "molecule": "CC#CCC#N", "product": "[CH3] + [C]#CCC#N", "bond_dissociation_enthalpy_kj_per_mol": 533}
{"substituent": "formyl", "molecule": "N#CCC#CCC=O", "product": "[C]#CCC#N + [CH2]C=O", "bond_dissociation_enthalpy_kj_per_mol": 491}
{"substituent": "methoxy", "molecule": "COCC#CCC#N", "product": "[CH2]OC + [C]#CCC#N", "bond_dissociation_enthalpy_kj_per_mol": 504}
{"substituent": "methoxycarbonyl", "molecule": "COC(=O)CC#CCC#N", "product": "[CH2]C(=O)OC + [C]#CCC#N", "bond_dissociation_enthalpy_kj_per_mol": 502}
{"substituent": "phenyl", "molecule": "N#CCC#CCc1ccccc1", "product": "[C]#CCC#N + [CH2]c1ccccc1", "bond_dissociation_enthalpy_kj_per_mol": 473}
{"substituent": "acetyl", "molecule": "CC(=O)CC#CCC#N", "product": "[CH2]C(C)=O + [C]#CCC#N", "bond_dissociation_enthalpy_kj_per_mol": 499}
{"substituent": "methylthio", "molecule": "CSCC#CCC#N", "product": "[CH2]SC + [C]#CCC#N", "bond_dissociation_enthalpy_kj_per_mol": 492}
{"substituent": "hydroxymethyl", "molecule": "N#CCC#CCCO", "product": "[C]#CCC#N + [CH2]CO", "bond_dissociation_enthalpy_kj_per_mol": 533}
{"substituent": "cyano", "molecule": "N#CCC#CCC#N", "product": "[CH2]C#N + [C]#CCC#N", "bond_dissociation_enthalpy_kj_per_mol": 480}
{"substituent": "methyl", "molecule": "CCC#CCC#N", "product": "[CH2]C + [C]#CCC#N", "bond_dissociation_enthalpy_kj_per_mol": 527}
{"substituent": "trifluoromethyl", "molecule": "N#CCC#CCC(F)(F)F", "product": "[C]#CCC#N + [CH2]C(F)(F)F", "bond_dissociation_enthalpy_kj_per_mol": 529}
{"substituent": "carboxy", "molecule": "N#CCC#CCC(=O)O", "product": "[C]#CCC#N + [CH2]C(=O)O", "bond_dissociation_enthalpy_kj_per_mol": 501}
{"substituent": "methylsulfonyl", "molecule": "CS(=O)(=O)CC#CCC#N", "product": "[CH2]S(C)(=O)=O + [C]#CCC#N", "bond_dissociation_enthalpy_kj_per_mol": 531}
{"substituent": "isopropyl", "molecule": "CC(C)CC#CCC#N", "product": "[CH2]C(C)C + [C]#CCC#N", "bond_dissociation_enthalpy_kj_per_mol": 532}
{"substituent": "bromo", "molecule": "N#CCC#CCBr", "product": "[C]#CCC#N + [CH2]Br", "bond_dissociation_enthalpy_kj_per_mol": 513}
{"substituent": "chloro", "molecule": "N#CCC#CCCl", "product": "[C]#CCC#N + [CH2]Cl", "bond_dissociation_enthalpy_kj_per_mol": 506}
{"substituent": "ethyl", "molecule": "CCCC#CCC#N", "product": "[CH2]CC + [C]#CCC#N", "bond_dissociation_enthalpy_kj_per_mol": 530}
{"substituent": "tert-butyl", "molecule": "CC(C)(C)CC#CCC#N", "product": "[CH2]C(C)(C)C + [C]#CCC#N", "bond_dissociation_enthalpy_kj_per_mol": 536}
{"substituent": "amino", "molecule": "N#CCC#CCN", "product": "[C]#CCC#N + [CH2]N", "bond_dissociation_enthalpy_kj_per_mol": 494}
{"substituent": "fluoro", "molecule": "N#CCC#CCF", "product": "[C]#CCC#N + [CH2]F", "bond_dissociation_enthalpy_kj_per_mol": 518}
{"substituent": "ethynyl", "molecule": "C#CCC#CCC#N", "product": "C#C[CH2] + [C]#CCC#N", "bond_dissociation_enthalpy_kj_per_mol": 468}
{"substituent": "mercapto", "molecule": "N#CCC#CCS", "product": "[C]#CCC#N + [CH2]S", "bond_dissociation_enthalpy_kj_per_mol": 493}
{"substituent": "carbamoyl", "molecule": "N#CCC#CCC(N)=O", "product": "[C]#CCC#N + [CH2]C(N)=O", "bond_dissociation_enthalpy_kj_per_mol": 516}
{"substituent": "acetoxy", "molecule": "CC(=O)OCC#CCC#N", "product": "[CH2]OC(C)=O + [C]#CCC#N", "bond_dissociation_enthalpy_kj_per_mol": 511}
{"substituent": "acetamido", "molecule": "CC(=O)NCC#CCC#N", "product": "[CH2]NC(C)=O + [C]#CCC#N", "bond_dissociation_enthalpy_kj_per_mol": 491}
{"substituent": "dimethylamino", "molecule": "CN(C)CC#CCC#N", "product": "[CH2]N(C)C + [C]#CCC#N", "bond_dissociation_enthalpy_kj_per_mol": 491}
{"substituent": "vinyl", "molecule": "C=CCC#CCC#N", "product": "[CH2]C=C + [C]#CCC#N", "bond_dissociation_enthalpy_kj_per_mol": 466}
{"substituent": "aminomethyl", "molecule": "N#CCC#CCCN", "product": "[C]#CCC#N + [CH2]CN", "bond_dissociation_enthalpy_kj_per_mol": 533}
{"substituent": "hydroxy", "molecule": "N#CCC#CCO", "product": "[C]#CCC#N + [CH2]O", "bond_dissociation_enthalpy_kj_per_mol": 504}
{"substituent": "nitro", "molecule": "N#CCC#CC[N+](=O)[O-]", "product": "[C]#CCC#N + [CH2][N+](=O)[O-]", "bond_dissociation_enthalpy_kj_per_mol": 505}
{"substituent": "cyclopropyl", "molecule": "N#CCC#CCC1CC1", "product": "[C]#CCC#N + [CH2]C1CC1", "bond_dissociation_enthalpy_kj_per_mol": 517}

{"substituent": "4-methylphenyl", "molecule": "C=C(C)C(CN)Cc1ccc(C)cc1", "product": "C=C(C)[CH]CN + [CH2]c1ccc(C)cc1", "bond_dissociation_enthalpy_kj_per_mol": 272}
{"substituent": "H", "molecule": "C=C(C)C(C)CN", "product": "C=C(C)[CH]CN + [CH3]", "bond_dissociation_enthalpy_kj_per_mol": 322}
{"substituent": "methylsulfonyl", "molecule": "C=C(C)C(CN)CS(C)(=O)=O", "product": "C=C(C)[CH]CN + [CH2]S(C)(=O)=O", "bond_dissociation_enthalpy_kj_per_mol": 335}
{"substituent": "phenoxy", "molecule": "C=C(C)C(CN)COc1ccccc1", "product": "C=C(C)[CH]CN + [CH2]Oc1ccccc1", "bond_dissociation_enthalpy_kj_per_mol": 315}
{"substituent": "methoxycarbonyl", "molecule": "C=C(C)C(CN)CC(=O)OC", "product": "C=C(C)[CH]CN + [CH2]C(=O)OC", "bond_dissociation_enthalpy_kj_per_mol": 306}
{"substituent": "vinyl", "molecule": "C=CCC(CN)C(=C)C", "product": "[CH2]C=C + C=C(C)[CH]CN", "bond_dissociation_enthalpy_kj_per_mol": 262}
{"substituent": "acetamido", "molecule": "C=C(C)C(CN)CNC(C)=O", "product": "C=C(C)[CH]CN + [CH2]NC(C)=O", "bond_dissociation_enthalpy_kj_per_mol": 300}
{"substituent": "propargyl", "molecule": "C#CCCC(CN)C(=C)C", "product": "C#CC[CH2] + C=C(C)[CH]CN", "bond_dissociation_enthalpy_kj_per_mol": 327}

Proton affinity

{"substituent": "formyl", "molecule": "NC(C=O)C(=O)NCCl", "product": "NC(C=O)C(=[OH+])NCCl", "proton_affinity_kj_per_mol": 866}
{"substituent": "chloro", "molecule": "NC(Cl)C(=O)NCCl", "product": "NC(Cl)C(=[OH+])NCCl", "proton_affinity_kj_per_mol": 863}
{"substituent": "ethyl", "molecule": "CCC(N)C(=O)NCCl", "product": "CCC(N)C(=[OH+])NCCl", "proton_affinity_kj_per_mol": 902}
{"substituent": "bromo", "molecule": "NC(Br)C(=O)NCCl", "product": "NC(Br)C(=[OH+])NCCl", "proton_affinity_kj_per_mol": 861}
{"substituent": "vinyl", "molecule": "C=CC(N)C(=O)NCCl", "product": "C=CC(N)C(=[OH+])NCCl", "proton_affinity_kj_per_mol": 900}
{"substituent": "cyclopropyl", "molecule": "NC(C(=O)NCCl)C1CC1", "product": "NC(C(=[OH+])NCCl)C1CC1", "proton_affinity_kj_per_mol": 908}
{"substituent": "methylsulfonyl", "molecule": "CS(=O)(=O)C(N)C(=O)NCCl", "product": "CS(=O)(=O)C(N)C(=[OH+])NCCl", "proton_affinity_kj_per_mol": 873}
{"substituent": "trifluoromethyl", "molecule": "NC(C(=O)NCCl)C(F)(F)F", "product": "NC(C(=[OH+])NCCl)C(F)(F)F", "proton_affinity_kj_per_mol": 863}
{"substituent": "methylthio", "molecule": "CSC(N)C(=O)NCCl", "product": "CSC(N)C(=[OH+])NCCl", "proton_affinity_kj_per_mol": 891}
{"substituent": "fluoro", "molecule": "NC(F)C(=O)NCCl", "product": "NC(F)C(=[OH+])NCCl", "proton_affinity_kj_per_mol": 861}
{"substituent": "carbamoyl", "molecule": "NC(=O)C(N)C(=O)NCCl", "product": "NC(=O)C(N)C(=[OH+])NCCl", "proton_affinity_kj_per_mol": 890}
{"substituent": "hydroxy", "molecule": "NC(O)C(=O)NCCl", "product": "NC(O)C(=[OH+])NCCl", "proton_affinity_kj_per_mol": 869}
{"substituent": "methyl", "molecule": "CC(N)C(=O)NCCl", "product": "CC(N)C(=[OH+])NCCl", "proton_affinity_kj_per_mol": 896}
{"substituent": "aminomethyl", "molecule": "NCC(N)C(=O)NCCl", "product": "NCC(N)C(=[OH+])NCCl", "proton_affinity_kj_per_mol": 937}
{"substituent": "amino", "molecule": "NC(N)C(=O)NCCl", "product": "NC(N)C(=[OH+])NCCl", "proton_affinity_kj_per_mol": 896}
{"substituent": "cyano", "molecule": "N#CC(N)C(=O)NCCl", "product": "N#CC(N)C(=[OH+])NCCl", "proton_affinity_kj_per_mol": 845}
{"substituent": "ethynyl", "molecule": "C#CC(N)C(=O)NCCl", "product": "C#CC(N)C(=[OH+])NCCl", "proton_affinity_kj_per_mol": 891}
{"substituent": "H", "molecule": "NCC(=O)NCCl", "product": "NCC(=[OH+])NCCl", "proton_affinity_kj_per_mol": 890}
{"substituent": "nitro", "molecule": "NC(C(=O)NCCl)[N+](=O)[O-]", "product": "NC(C(=[OH+])NCCl)[N+](=O)[O-]", "proton_affinity_kj_per_mol": 845}
{"substituent": "acetoxy", "molecule": "CC(=O)OC(N)C(=O)NCCl", "product": "CC(=O)OC(N)C(=[OH+])NCCl", "proton_affinity_kj_per_mol": 897}
{"substituent": "dimethylamino", "molecule": "CN(C)C(N)C(=O)NCCl", "product": "CN(C)C(N)C(=[OH+])NCCl", "proton_affinity_kj_per_mol": 909}
{"substituent": "carboxy", "molecule": "NC(C(=O)O)C(=O)NCCl", "product": "NC(C(=O)O)C(=[OH+])NCCl", "proton_affinity_kj_per_mol": 873}
{"substituent": "hydroxymethyl", "molecule": "NC(CO)C(=O)NCCl", "product": "NC(CO)C(=[OH+])NCCl", "proton_affinity_kj_per_mol": 903}
{"substituent": "2-thienyl", "molecule": "NC(C(=O)NCCl)c1cccs1", "product": "NC(C(=[OH+])NCCl)c1cccs1", "proton_affinity_kj_per_mol": 905}
{"substituent": "methoxycarbonyl", "molecule": "COC(=O)C(N)C(=O)NCCl", "product": "COC(=O)C(N)C(=[OH+])NCCl", "proton_affinity_kj_per_mol": 902}
{"substituent": "isopropyl", "molecule": "CC(C)C(N)C(=O)NCCl", "product": "CC(C)C(N)C(=[OH+])NCCl", "proton_affinity_kj_per_mol": 904}
{"substituent": "phenyl", "molecule": "NC(C(=O)NCCl)c1ccccc1", "product": "NC(C(=[OH+])NCCl)c1ccccc1", "proton_affinity_kj_per_mol": 912}
{"substituent": "benzyl", "molecule": "NC(Cc1ccccc1)C(=O)NCCl", "product": "NC(Cc1ccccc1)C(=[OH+])NCCl", "proton_affinity_kj_per_mol": 912}
{"substituent": "allyl", "molecule": "C=CCC(N)C(=O)NCCl", "product": "C=CCC(N)C(=[OH+])NCCl", "proton_affinity_kj_per_mol": 905}
{"substituent": "tert-butyl", "molecule": "CC(C)(C)C(N)C(=O)NCCl", "product": "CC(C)(C)C(N)C(=[OH+])NCCl", "proton_affinity_kj_per_mol": 909}
{"substituent": "acetamido", "molecule": "CC(=O)NC(N)C(=O)NCCl", "product": "CC(=O)NC(N)C(=[OH+])NCCl", "proton_affinity_kj_per_mol": 905}
{"substituent": "acetyl", "molecule": "CC(=O)C(N)C(=O)NCCl", "product": "CC(=O)C(N)C(=[OH+])NCCl", "proton_affinity_kj_per_mol": 884}
{"substituent": "mercapto", "molecule": "NC(S)C(=O)NCCl", "product": "NC(S)C(=[OH+])NCCl", "proton_affinity_kj_per_mol": 880}
{"substituent": "methoxy", "molecule": "COC(N)C(=O)NCCl", "product": "COC(N)C(=[OH+])NCCl", "proton_affinity_kj_per_mol": 895}